## Calculated enthalpies of homolysis (gas phase, 298.15 K, some bonds left out, ±0.4 kcal/mol)

### CSC(C)(N)O

bond  radicals formed                       enthalpy of homolysis (kcal/mol)
C-H   [CH2]C(N)(O)SC + hydrogen atom ([H])  101.9
N-H   CSC(C)([NH])O + hydrogen atom ([H])   99.4
C-H   [CH2]SC(C)(N)O + hydrogen atom ([H])  94.0
C-O   CS[C](C)N + hydroxyl radical ([OH])   91.4
C-N   CS[C](C)O + amino radical ([NH2])     84.7
C-C   CS[C](N)O + methyl radical ([CH3])    84.2
C-S   methyl radical ([CH3]) + CC(N)(O)[S]  74.8
C-S   C[S] + C[C](N)O                       69.0

### CSC(N)(O)CCN

bond  radicals formed                          enthalpy of homolysis (kcal/mol)
N-H   CSC([NH])(O)CCN + hydrogen atom ([H])    98.7
N-H   CSC(N)(O)CC[NH] + hydrogen atom ([H])    98.0
C-H   CSC(N)(O)[CH]CN + hydrogen atom ([H])    96.9
C-H   [CH2]SC(N)(O)CCN + hydrogen atom ([H])   93.9
C-O   CS[C](N)CCN + hydroxyl radical ([OH])    91.5
C-H   CSC(N)(O)C[CH]N + hydrogen atom ([H])    91.0
C-N   [CH2]CC(N)(O)SC + amino radical ([NH2])  86.8
C-C   CS[C](N)O + [CH2]CN                      85.2
C-C   [CH2]C(N)(O)SC + [CH2]N                  83.7
C-N   CS[C](O)CCN + amino radical ([NH2])      82.5
C-S   methyl radical ([CH3]) + NCCC(N)(O)[S]   71.7
C-S   C[S] + NCC[C](N)O                        66.3

### CSC(N)(O)CO

bond  radicals formed                           enthalpy of homolysis (kcal/mol)
O-H   CSC(N)(O)C[O] + hydrogen atom ([H])       107.2
N-H   CSC([NH])(O)CO + hydrogen atom ([H])      101.1
C-O   [CH2]C(N)(O)SC + hydroxyl radical ([OH])  97.3
C-H   CSC(N)(O)[CH]O + hydrogen atom ([H])      95.3
C-H   [CH2]SC(N)(O)CO + hydrogen atom ([H])     95.2
C-O   CS[C](N)CO + hydroxyl radical ([OH])      93.6
C-N   CS[C](O)CO + amino radical ([NH2])        86.7
C-C   CS[C](N)O + [CH2]O                        83.7
C-S   methyl radical ([CH3]) + NC(O)([S])CO     74.8
C-S   C[S] + N[C](O)CO                          71.0

### CSCC(N)(O)P(C)C

bond  radicals formed                            enthalpy of homolysis (kcal/mol)
N-H   CSCC([NH])(O)P(C)C + hydrogen atom ([H])   98.5
C-H   [CH2]P(C)C(N)(O)CSC + hydrogen atom ([H])  97.2
C-H   [CH2]SCC(N)(O)P(C)C + hydrogen atom ([H])  94.6
C-H   CS[CH]C(N)(O)P(C)C + hydrogen atom ([H])   93.9
C-O   CSC[C](N)P(C)C + hydroxyl radical ([OH])   89.6
C-N   CSC[C](O)P(C)C + amino radical ([NH2])     83.2
C-P   C[P]C(N)(O)CSC + methyl radical ([CH3])    75.5
C-C   [CH2]SC + CP(C)[C](N)O                     75.2
C-S   C[S] + [CH2]C(N)(O)P(C)C                   72.5
C-S   methyl radical ([CH3]) + CP(C)C(N)(O)C[S]  70.7
C-P   CSC[C](N)O + C[P]C                         63.7